Calculated bonds broken and formed (gas phase, 298.15 K, bond dissociation enthalpies in kcal/mol, ±0.5 kcal/mol)

COc1c[nH]c(OC(C)=O)n1 + Cl (hydrogen chloride) -> COc1c[nH]c(OC(=O)CCl)n1 + [H][H] (hydrogen); broken C-H in COc1c[nH]c(OC(C)=O)n1 97.9, Cl-H in Cl (hydrogen chloride) 103.0; formed C-Cl in COc1c[nH]c(OC(=O)CCl)n1 74.7, H-H in [H][H] (hydrogen) 104.1; ΔH 200.9 - 178.8 = 22.1 kcal/mol

COc1nc(C)c[nH]1 + F (hydrogen fluoride) -> Cc1c[nH]c(F)n1 + CO (methanol); broken C-O in COc1nc(C)c[nH]1 109.7, F-H in F (hydrogen fluoride) 136.3; formed C-F in Cc1c[nH]c(F)n1 129.4, O-H in CO (methanol) 104.7; ΔH 246.0 - 234.1 = 11.9 kcal/mol